# Electron affinities of radicals (computed, isolated molecules, 298.15 K, ±2 kJ/mol)

{"radical": "CSC1CCC([N]C(C)=O)C(Cl)C1", "anion": "CSC1CCC([N-]C(C)=O)C(Cl)C1", "electron_affinity_kj_per_mol": 299.9}
{"radical": "[CH2]C(=O)NC1CCC(SC)CC1Cl", "anion": "[CH2-]C(=O)NC1CCC(SC)CC1Cl", "electron_affinity_kj_per_mol": 178.4}
{"radical": "CSC1CCC([O])C(SC)C1", "anion": "CSC1CCC([O-])C(SC)C1", "electron_affinity_kj_per_mol": 229.0}
{"radical": "FC(F)(F)C1CCC(Br)C([S])C1", "anion": "FC(F)(F)C1CCC(Br)C([S-])C1", "electron_affinity_kj_per_mol": 280.2}